Calculated bonds broken and formed (isolated molecules, 298.15 K, bond dissociation enthalpies in kJ/mol, ±3 kJ/mol)

N#CCC(=O)Nc1cccc(C(=O)O)c1 + F → N#CCC(=O)Nc1cccc(F)c1 + O=CO; broken C-C in N#CCC(=O)Nc1cccc(C(=O)O)c1 446, F-H in F 570; formed C-F in N#CCC(=O)Nc1cccc(F)c1 529, C-H in O=CO 412; ΔH 1016 - 941 = 75 kJ/mol